Proton affinities, computed (gas phase, 298.15 K, ±2 kJ/mol)

**CCc1ccc2ccc(C(=O)OC)nc2c1**

ion formed: atom; proton affinity (kJ/mol)
CCc1ccc2ccc(C(=O)OC)[nH+]c2c1: N; 976.3
CCc1ccc2ccc(C(=[OH+])OC)nc2c1: O; 906.2

**CC(C)C1NC1O**

CC(C)C1[NH2+]C1O: N; 930.0
CC(C)C1NC1[OH2+]: O; 782.0

**COCPC(C)C**

COC[PH2+]C(C)C: P; 918.8
C[OH+]CPC(C)C: O; 818.7

**O=C1CC(c2ccccc2)CCN1Br**

[OH+]=C1CC(c2ccccc2)CCN1Br: O; 901.0

**C[Si](C)(C)CC(N)O**

C[Si](C)(C)CC([NH3+])O: N; 920.5

**NCc1ccncc1Cl**

NCc1cc[nH+]cc1Cl: N; 936.6
[NH3+]Cc1ccncc1Cl: N; 900.6